# Conformers (computed, gas phase, atoms numbered as in the SMILES, hydrogens last, ±0.4 kJ/mol)

## O=C(O)[C@H]1CC[C@H](SCc2ncon2)OC1

conformer: shape | energy above the lowest (kJ/mol)
1: O1-C2-O3-H17 -1°; O1-C2-C4-C5 7°; C6-C7-S8-C9 174°; C7-S8-C9-C10 -78°; S8-C9-C10-N11 -78°; C2 on C4 axial; S8 on C7 axial | 0.0
2: O1-C2-O3-H17 0°; O1-C2-C4-C5 -11°; C6-C7-S8-C9 179°; C7-S8-C9-C10 -79°; S8-C9-C10-N11 67°; C2 on C4 equatorial; S8 on C7 equatorial | 2.8
3: O1-C2-O3-H17 0°; O1-C2-C4-C5 -159°; C6-C7-S8-C9 176°; C7-S8-C9-C10 -86°; S8-C9-C10-N11 63°; C2 on C4 axial; S8 on C7 axial | 3.5
4: O1-C2-O3-H17 -1°; O1-C2-C4-C5 -155°; C6-C7-S8-C9 -176°; C7-S8-C9-C10 131°; S8-C9-C10-N11 -69°; C2 on C4 axial; S8 on C7 axial | 8.4
5: O1-C2-O3-H17 1°; O1-C2-C4-C5 -109°; C6-C7-S8-C9 156°; C7-S8-C9-C10 52°; S8-C9-C10-N11 -88°; C2 on C4 equatorial; S8 on C7 equatorial | 9.9

## O=C(O)[C@H]1CC[C@@H](SCc2ncon2)OC1

1: O1-C2-O3-H17 0°; O1-C2-C4-C5 -6°; C6-C7-S8-C9 -174°; C7-S8-C9-C10 83°; S8-C9-C10-N11 -64°; C2 on C4 equatorial; S8 on C7 axial | 0.0
2: O1-C2-O3-H17 0°; O1-C2-C4-C5 -119°; C6-C7-S8-C9 -177°; C7-S8-C9-C10 -177°; S8-C9-C10-N11 68°; C2 on C4 equatorial; S8 on C7 axial | 8.3
3: O1-C2-O3-H17 3°; O1-C2-C4-C5 -158°; C6-C7-S8-C9 53°; C7-S8-C9-C10 59°; S8-C9-C10-N11 -98°; C2 on C4 axial; S8 on C7 equatorial | 8.6
4: O1-C2-O3-H17 0°; O1-C2-C4-C5 105°; C6-C7-S8-C9 177°; C7-S8-C9-C10 -129°; S8-C9-C10-N11 71°; C2 on C4 equatorial; S8 on C7 axial | 8.9
5: O1-C2-O3-H17 -6°; O1-C2-C4-C5 7°; C6-C7-S8-C9 70°; C7-S8-C9-C10 78°; S8-C9-C10-N11 -119°; C2 on C4 axial; S8 on C7 equatorial | 16.0

## O=C1OC[C@H](CF)[C@@H]1C(F)(F)F

1: C4-C5-C6-F7 63°; C5-C8-C9-F10 51° | 0.0
2: C4-C5-C6-F7 171°; C5-C8-C9-F10 67° | 6.4
3: C4-C5-C6-F7 173°; C5-C8-C9-F10 173° | 10.7